**Conformers of C#CCOCCC=C (computed, gas phase, atoms numbered as in the SMILES, hydrogens last, ±0.4 kJ/mol)**

conformer: shape | ΔE (kJ/mol)
- 1: C2-C3-O4-C5 66°; C3-O4-C5-C6 177°; O4-C5-C6-C7 -64°; C5-C6-C7-C8 -121° | 0.0
- 2: C2-C3-O4-C5 68°; C3-O4-C5-C6 -179°; O4-C5-C6-C7 65°; C5-C6-C7-C8 120° | 0.4
- 3: C2-C3-O4-C5 -68°; C3-O4-C5-C6 180°; O4-C5-C6-C7 175°; C5-C6-C7-C8 113° | 0.8
- 4: C2-C3-O4-C5 67°; C3-O4-C5-C6 178°; O4-C5-C6-C7 -65°; C5-C6-C7-C8 122° | 2.3
- 5: C2-C3-O4-C5 -69°; C3-O4-C5-C6 176°; O4-C5-C6-C7 -71°; C5-C6-C7-C8 2° | 2.9